Bond dissociation enthalpies (calculated, isolated molecules, 298.15 K, ±0.4 kcal/mol)

**CC(F)Cc1ccccc1**

bond  radicals formed                          bond dissociation enthalpy (kcal/mol)
C-C   C[CH]F + benzyl radical, [CH2]c1ccccc1   79.4
C-H   CC(F)[CH]c1ccccc1 + hydrogen atom, [H]   90.1
C-C   methyl radical, [CH3] + F[CH]Cc1ccccc1   92.9
C-H   C[C](F)Cc1ccccc1 + hydrogen atom, [H]    98.4
C-H   [CH2]C(F)Cc1ccccc1 + hydrogen atom, [H]  103.2
C-C   [CH2]C(C)F + phenyl radical, [c]1ccccc1  104.1
C-H   CC(F)Cc1[c]cccc1 + hydrogen atom, [H]    112.5
C-H   CC(F)Cc1c[c]ccc1 + hydrogen atom, [H]    112.6
C-H   CC(F)Cc1cc[c]cc1 + hydrogen atom, [H]    113.0
C-F   C[CH]Cc1ccccc1 + fluorine atom, [F]      115.6

**CC(F)F**

bond  radicals formed                  bond dissociation enthalpy (kcal/mol)
C-C   methyl radical, [CH3] + F[CH]F   97.1
C-H   C[C](F)F + hydrogen atom, [H]    101.0
C-H   [CH2]C(F)F + hydrogen atom, [H]  104.9
C-F   C[CH]F + fluorine atom, [F]      121.5